Bond lengths and angles, calculated (gas phase, atoms numbered as in the SMILES, hydrogens last)

COCc1ccnnn1:

| bond | length (Å) |
| --- | --- |
| C1-O2 | 1.412 |
| O2-C3 | 1.403 |
| C3-C4 | 1.497 |
| C4:C5 | 1.382 |
| C5:C6 | 1.380 |
| C6:N7 | 1.336 |
| N7:N8 | 1.322 |
| N8:N9 | 1.320 |
| N9:C4 | 1.338 |

| angle | value (degrees) |
| --- | --- |
| C1-O2-C3 | 111.4 |
| O2-C3-C4 | 109.2 |
| C3-C4-C5 | 123.5 |
| C3-C4-N9 | 115.0 |
| C5-C4-N9 | 121.5 |
| C4-C5-C6 | 114.9 |
| C5-C6-N7 | 122.5 |
| C6-N7-N8 | 119.3 |
| N7-N8-N9 | 121.5 |
| N8-N9-C4 | 120.2 |

COc1ccc([C@@H]2C[C@H]2/C=C\C#N)cc1:

| bond | length (Å) |
| --- | --- |
| C1-O2 | 1.414 |
| O2-C3 | 1.359 |
| C3:C4 | 1.391 |
| C4:C5 | 1.395 |
| C5:C6 | 1.388 |
| C6-C7 | 1.490 |
| C7-C8 | 1.496 |
| C8-C9 | 1.514 |
| C9-C10 | 1.462 |
| C10=C11 | 1.342 |
| C11-C12 | 1.429 |
| C12#N13 | 1.159 |
| C6:C14 | 1.399 |
| C14:C15 | 1.383 |
| C15:C3 | 1.397 |
| C9-C7 | 1.514 |

| angle | value (degrees) |
| --- | --- |
| C1-O2-C3 | 116.8 |
| O2-C3-C4 | 124.5 |
| O2-C3-C15 | 115.7 |
| C4-C3-C15 | 119.7 |
| C3-C4-C5 | 119.5 |
| C4-C5-C6 | 121.5 |
| C5-C6-C7 | 121.6 |
| C5-C6-C14 | 118.2 |
| C7-C6-C14 | 120.2 |
| C6-C7-C8 | 120.3 |
| C6-C7-C9 | 119.3 |
| C8-C7-C9 | 60.4 |
| C7-C8-C9 | 60.4 |
| C8-C9-C10 | 119.0 |

C=CCC#CC(C)=O:

| bond | length (Å) |
| --- | --- |
| C1=C2 | 1.330 |
| C2-C3 | 1.506 |
| C3-C4 | 1.458 |
| C4#C5 | 1.209 |
| C5-C6 | 1.455 |
| C6-C7 | 1.503 |
| C6=O8 | 1.212 |

| angle | value (degrees) |
| --- | --- |
| C1-C2-C3 | 125.4 |
| C2-C3-C4 | 114.3 |
| C3-C4-C5 | 177.7 |
| C4-C5-C6 | 178.8 |
| C5-C6-C7 | 115.8 |
| C5-C6-O8 | 121.1 |
| C7-C6-O8 | 123.1 |

CS(=O)(=O)CSCO:

| bond | length (Å) |
| --- | --- |
| C1-S2 | 1.761 |
| S2=O3 | 1.432 |
| S2=O4 | 1.442 |
| S2-C5 | 1.786 |
| C5-S6 | 1.792 |
| S6-C7 | 1.828 |
| C7-O8 | 1.387 |

| angle | value (degrees) |
| --- | --- |
| C1-S2-O3 | 109.1 |
| C1-S2-O4 | 107.9 |
| C1-S2-C5 | 104.9 |
| O3-S2-O4 | 119.0 |
| O3-S2-C5 | 107.2 |
| O4-S2-C5 | 107.9 |
| S2-C5-S6 | 116.3 |
| C5-S6-C7 | 101.7 |
| S6-C7-O8 | 115.6 |

Fc1c(Oc2cc(C(F)(F)F)n(C(F)(F)F)n2)cnnc1C(F)F:

| bond | length (Å) |
| --- | --- |
| F1-C2 | 1.321 |
| C2:C3 | 1.375 |
| C3-O4 | 1.368 |
| O4-C5 | 1.356 |
| C5:C6 | 1.409 |
| C6:C7 | 1.367 |
| C7-C8 | 1.499 |
| C8-F9 | 1.330 |
| C8-F10 | 1.332 |
| C8-F11 | 1.333 |
| C7:N12 | 1.369 |
| N12-C13 | 1.433 |
| C13-F14 | 1.321 |
| C13-F15 | 1.327 |
| C13-F16 | 1.313 |
| N12:N17 | 1.356 |
| C3:C18 | 1.392 |
| C18:N19 | 1.328 |
| N19:N20 | 1.329 |
| N20:C21 | 1.328 |
| C21-C22 | 1.502 |
| C22-F23 | 1.356 |
| C22-F24 | 1.354 |
| C21:C2 | 1.392 |
| N17:C5 | 1.310 |

| angle | value (degrees) |
| --- | --- |
| F1-C2-C3 | 121.2 |
| F1-C2-C21 | 121.3 |
| C3-C2-C21 | 117.5 |
| C2-C3-O4 | 123.3 |
| C2-C3-C18 | 116.8 |
| O4-C3-C18 | 119.8 |
| C3-O4-C5 | 116.6 |
| O4-C5-C6 | 124.2 |
| O4-C5-N17 | 122.3 |
| C6-C5-N17 | 113.5 |
| C5-C6-C7 | 103.5 |
| C6-C7-C8 | 126.7 |
| C6-C7-N12 | 107.2 |
| C8-C7-N12 | 126.0 |